**Calculated geometry (isolated molecules, Å, at the energy minimum)**

39
C13H17N3O4S2
H 1.3967 3.8109 2.0057
H 0.3163 -3.0427 -0.1860
C 0.0918 -0.7300 -1.0592
C -0.3704 -1.1751 0.3189
C -0.2175 -5.0621 2.8367
C -4.0857 0.9731 -2.6595
C -0.3411 -3.2243 1.7090
S 1.9153 -0.7804 -1.1880
N -0.1369 -2.5148 0.5415
C -2.0342 0.1979 -1.8711
O -0.8532 -0.4303 1.1373
O -2.5246 -0.8931 -1.7117
H -4.4911 1.9101 -3.0221
H 3.4926 -0.9839 0.4985
C 2.5656 -0.4114 0.4675
C -0.5022 1.8465 -0.7711
N 0.0339 -4.5445 1.6650
H -0.2001 -1.5189 -1.7541
N -0.8456 -2.7159 2.8071
H -1.0617 1.7561 0.1571
H 1.5463 2.2223 -1.3475
H -0.9767 2.6234 -1.3707
H 2.7704 3.7625 0.8659
H 3.3699 1.1117 1.7136
O -2.7110 1.2435 -2.3572
S -0.8876 -3.9323 3.9177
C 0.8953 2.3250 -0.4720
H 1.9003 -0.8418 1.2171
H 0.8693 1.4576 1.5256
C 1.7575 3.4004 1.0640
H -0.1250 0.7463 -2.5553
C -0.5825 0.5457 -1.5807
C 2.8402 1.0548 0.7575
O 0.8700 3.7053 -0.0309
H -4.1584 0.2004 -3.4202
H -4.6081 0.6451 -1.7653
H 3.5119 1.4594 -0.0038
C 1.5901 1.8961 0.8348
H -0.0198 -6.0929 3.0859
SMILES: COC(=O)[C@H]1C[C@H]2OC[C@@H]2CCS[C@H]1C(=O)Nc1ncsn1

27
C8H14N2O3
O -1.5967 1.2587 -0.4899
H 1.4616 2.4916 0.2353
H -3.7019 1.3218 0.9714
H 1.7858 -0.4013 1.8049
C 1.6234 -0.5392 -1.1002
H 2.4141 -1.1545 -1.5314
C 0.9264 -1.3072 0.0635
N 0.5694 -0.3240 -2.0904
N 1.1392 1.5796 -0.0398
H -3.7605 0.0480 2.2229
C 2.2055 0.7737 -0.6146
C -1.1460 0.9240 0.5735
H 2.6248 1.3234 -1.4565
C 0.3260 0.9510 0.9905
H 0.1213 -0.9362 2.0181
H 3.0268 0.5555 0.0813
C 0.8100 -0.4653 1.3200
O -0.3823 -1.5971 -0.4140
H 1.4528 -2.2403 0.2832
H -1.3607 -1.1433 -2.1584
H 0.1050 0.5490 -1.8525
H 0.3490 1.5352 1.9136
H -0.0134 -2.3124 -2.3169
H -3.4332 -0.3714 0.5185
C -3.2918 0.3705 1.3004
O -1.8997 0.5027 1.6009
C -0.3549 -1.3926 -1.8336
SMILES: COC(=O)[C@H]1C[C@H]2OCN[C@H]2CN1